## Reaction enthalpies from bond strengths (calculated, gas phase, 298.15 K, bond dissociation enthalpies in kJ/mol, machine-learned potential, ±2 kJ/mol)

C=CCCCON=O + hydrogen fluoride, F → C=CCCF + methyl nitrite, CON=O: ΔH 60.3 kJ/mol
  broken: C-C in C=CCCCON=O 370.1, F-H in hydrogen fluoride, F 570.3
  formed: C-F in C=CCCF 473.1, C-H in methyl nitrite, CON=O 407.0